## Isomers (computed, gas phase, 298.15 K)

### C9H17NO2 (±2 kJ/mol)

| isomer | relative enthalpy (kJ/mol) |
| --- | --- |
| CC(C)(C)[C@H]1CCC[C@@H]1[N+](=O)[O-] | 273.2 |
| CC(C)[C@H]1CCC[C@@H]([N+](=O)[O-])C1 | 262.5 |
| NC[C@H]1CC[C@H](C=O)[C@@H](CO)C1 | 87.1 |
| COC(=O)[C@H]1CCC[C@@H]1N(C)C | 86.4 |
| CC(=O)O[C@H]1CCC[C@@H]1N(C)C | 67.7 |
| CN(C)[C@H]1CCC[C@H](C(=O)O)C1 | 27.9 |
| COC(=O)[C@H]1CCC[C@@H](CN)C1 | 23.0 |
| CC(=O)O[C@H]1CCC[C@@H](CN)C1 | 0.0 |

### C9H17NO2S (±1 kJ/mol)

| isomer | relative enthalpy (kJ/mol) |
| --- | --- |
| CO[C@H]1CC[C@@H](S)[C@H](NC(C)=O)C1 | 2.6 |
| CO[C@H]1CC[C@H](S)[C@H](NC(C)=O)C1 | 2.1 |
| CO[C@H]1CC[C@@H](S)[C@@H](NC(C)=O)C1 | 1.7 |
| CO[C@H]1CC[C@H](S)[C@@H](NC(C)=O)C1 | 0.0 |